## Proton affinities, computed (isolated molecules, 298.15 K, from a machine-learned potential, ±0.6 kcal/mol)

### Sc1ccc2nc(C3CC3)[nH]c2c1

ion formed	atom	proton affinity (kcal/mol)
Sc1ccc2[nH+]c(C3CC3)[nH]c2c1	N	232.1
[SH2+]c1ccc2nc(C3CC3)[nH]c2c1	S	196.9

### C#CCC(=O)CCO

ion formed	atom	proton affinity (kcal/mol)
C#CCC(=[OH+])CCO	O	203.0

### O=C(O)c1nc(-c2ccccc2)cs1

ion formed	atom	proton affinity (kcal/mol)
O=C(O)c1[nH+]c(-c2ccccc2)cs1	N	217.4
OC(=[OH+])c1nc(-c2ccccc2)cs1	O	200.7
O=C([OH2+])c1nc(-c2ccccc2)cs1	O	180.7